Proton affinities (calculated, isolated molecules, 298.15 K, ±2 kJ/mol):

**NC1CCCC(c2ccccc2)N1**

ion formed	atom	proton affinity (kJ/mol)
NC1CCCC(c2ccccc2)[NH2+]1	N	977.6
[NH3+]C1CCCC(c2ccccc2)N1	N	934.1

**NC1CCCCN1**

ion formed	atom	proton affinity (kJ/mol)
NC1CCCC[NH2+]1	N	967.6
[NH3+]C1CCCCN1	N	930.6

**NCC1CCCC(Br)N1**

ion formed	atom	proton affinity (kJ/mol)
NCC1CCCC(Br)[NH2+]1	N	927.6
[NH3+]CC1CCCC(Br)N1	N	925.8